## Conformers, calculated (isolated molecules, atoms numbered as in the SMILES, hydrogens last, from a machine-learned potential, ±0.1 kcal/mol)

### CSCC(=O)OC(=O)CCl

| conformer | shape | ΔE (kcal/mol) |
| --- | --- | --- |
| 1 | C1-S2-C3-C4 60°; S2-C3-C4-O5 -126°; C3-C4-O6-C7 35°; C4-O6-C7-O8 25°; O6-C7-C9-Cl10 -172° | 0.00 |
| 2 | C1-S2-C3-C4 68°; S2-C3-C4-O5 -95°; C3-C4-O6-C7 -170°; C4-O6-C7-O8 -139°; O6-C7-C9-Cl10 41° | 0.01 |
| 3 | C1-S2-C3-C4 -56°; S2-C3-C4-O5 133°; C3-C4-O6-C7 -38°; C4-O6-C7-O8 -25°; O6-C7-C9-Cl10 -45° | 0.26 |
| 4 | C1-S2-C3-C4 -68°; S2-C3-C4-O5 -2°; C3-C4-O6-C7 -160°; C4-O6-C7-O8 -143°; O6-C7-C9-Cl10 38° | 0.85 |
| 5 | C1-S2-C3-C4 73°; S2-C3-C4-O5 -90°; C3-C4-O6-C7 -165°; C4-O6-C7-O8 -144°; O6-C7-C9-Cl10 156° | 1.16 |

### CSCC(=O)OC(=O)CF

| conformer | shape | ΔE (kcal/mol) |
| --- | --- | --- |
| 1 | C1-S2-C3-C4 66°; S2-C3-C4-O5 -100°; C3-C4-O6-C7 -167°; C4-O6-C7-O8 -135°; O6-C7-C9-F10 20° | 0.00 |
| 2 | C1-S2-C3-C4 57°; S2-C3-C4-O5 -133°; C3-C4-O6-C7 40°; C4-O6-C7-O8 26°; O6-C7-C9-F10 11° | 0.55 |
| 3 | C1-S2-C3-C4 69°; S2-C3-C4-O5 -90°; C3-C4-O6-C7 171°; C4-O6-C7-O8 130°; O6-C7-C9-F10 -16° | 0.77 |
| 4 | C1-S2-C3-C4 73°; S2-C3-C4-O5 -89°; C3-C4-O6-C7 -167°; C4-O6-C7-O8 -157°; O6-C7-C9-F10 160° | 1.12 |

### CSCC(=O)OC(=O)Cc1ccc([N+](=O)[O-])cc1

| conformer | shape | ΔE (kcal/mol) |
| --- | --- | --- |
| 1 | C1-S2-C3-C4 -56°; S2-C3-C4-O5 130°; C3-C4-O6-C7 -34°; C4-O6-C7-O8 -25°; O6-C7-C9-C10 -53° | 0.00 |
| 2 | C1-S2-C3-C4 77°; S2-C3-C4-O5 -88°; C3-C4-O6-C7 -169°; C4-O6-C7-O8 -141°; O6-C7-C9-C10 41° | 0.03 |
| 3 | C1-S2-C3-C4 -76°; S2-C3-C4-O5 -91°; C3-C4-O6-C7 -174°; C4-O6-C7-O8 -137°; O6-C7-C9-C10 51° | 0.58 |
| 4 | C1-S2-C3-C4 -61°; S2-C3-C4-O5 128°; C3-C4-O6-C7 -35°; C4-O6-C7-O8 -27°; O6-C7-C9-C10 -175° | 1.26 |
| 5 | C1-S2-C3-C4 60°; S2-C3-C4-O5 -128°; C3-C4-O6-C7 36°; C4-O6-C7-O8 26°; O6-C7-C9-C10 176° | 1.33 |

### C[Si](C)(C)CC(=O)OC(=O)CC(F)F

| conformer | shape | ΔE (kcal/mol) |
| --- | --- | --- |
| 1 | C1-Si2-C5-C6 -61°; Si2-C5-C6-O7 -95°; C5-C6-O8-C9 63°; C6-O8-C9-O10 8°; O8-C9-C11-C12 143° | 0.00 |
| 2 | C1-Si2-C5-C6 -179°; Si2-C5-C6-O7 90°; C5-C6-O8-C9 138°; C6-O8-C9-O10 -21°; O8-C9-C11-C12 -166° | 0.13 |
| 3 | C1-Si2-C5-C6 -57°; Si2-C5-C6-O7 -89°; C5-C6-O8-C9 149°; C6-O8-C9-O10 -25°; O8-C9-C11-C12 155° | 0.78 |
| 4 | C1-Si2-C5-C6 174°; Si2-C5-C6-O7 -91°; C5-C6-O8-C9 166°; C6-O8-C9-O10 -36°; O8-C9-C11-C12 -92° | 1.32 |
| 5 | C1-Si2-C5-C6 -176°; Si2-C5-C6-O7 -86°; C5-C6-O8-C9 164°; C6-O8-C9-O10 -30°; O8-C9-C11-C12 -99° | 1.35 |

### C[Si](C)(C)CC(=O)OC(=O)CCCO

| conformer | shape | ΔE (kcal/mol) |
| --- | --- | --- |
| 1 | C1-Si2-C5-C6 176°; Si2-C5-C6-O7 -87°; C5-C6-O8-C9 -171°; C6-O8-C9-O10 -114°; O8-C9-C11-C12 -154°; hydrogen bond O14-H···O7 2.01 Å | 0.00 |
| 2 | C1-Si2-C5-C6 47°; Si2-C5-C6-O7 -98°; C5-C6-O8-C9 -132°; C6-O8-C9-O10 18°; O8-C9-C11-C12 -169°; hydrogen bond O14-H···O10 2.20 Å | 1.14 |
| 3 | C1-Si2-C5-C6 -49°; Si2-C5-C6-O7 -83°; C5-C6-O8-C9 -140°; C6-O8-C9-O10 22°; O8-C9-C11-C12 -154° | 1.45 |
| 4 | C1-Si2-C5-C6 -61°; Si2-C5-C6-O7 -3°; C5-C6-O8-C9 -179°; C6-O8-C9-O10 -111°; O8-C9-C11-C12 -156°; hydrogen bond O14-H···O7 2.02 Å | 2.79 |
| 5 | C1-Si2-C5-C6 -65°; Si2-C5-C6-O7 -91°; C5-C6-O8-C9 175°; C6-O8-C9-O10 141°; O8-C9-C11-C12 -151°; hydrogen bond O14-H···O10 1.90 Å | 3.49 |

### C[Si](C)(C)CC(=O)OC(=O)Cc1ccc(F)cc1

| conformer | shape | ΔE (kcal/mol) |
| --- | --- | --- |
| 1 | C1-Si2-C5-C6 175°; Si2-C5-C6-O7 -85°; C5-C6-O8-C9 170°; C6-O8-C9-O10 -48°; O8-C9-C11-C12 -56° | 0.00 |
| 2 | C1-Si2-C5-C6 57°; Si2-C5-C6-O7 -83°; C5-C6-O8-C9 170°; C6-O8-C9-O10 -47°; O8-C9-C11-C12 -57° | 0.04 |
| 3 | C1-Si2-C5-C6 52°; Si2-C5-C6-O7 -91°; C5-C6-O8-C9 170°; C6-O8-C9-O10 -50°; O8-C9-C11-C12 -60° | 0.06 |
| 4 | C1-Si2-C5-C6 179°; Si2-C5-C6-O7 89°; C5-C6-O8-C9 144°; C6-O8-C9-O10 -32°; O8-C9-C11-C12 -70° | 0.85 |
| 5 | C1-Si2-C5-C6 -55°; Si2-C5-C6-O7 -84°; C5-C6-O8-C9 -173°; C6-O8-C9-O10 -122°; O8-C9-C11-C12 -148° | 1.60 |